Electron affinities of radicals (computed, isolated molecules, 298.15 K, machine-learned potential, ±0.5 kcal/mol):

radical	anion	electron affinity (kcal/mol)
NC1C[C](Cl)C(=O)O1	NC1C[C-](Cl)C(=O)O1	46.7
[C]#CCOCC1CC1	[C-]#CCOCC1CC1	73.9
CSc1ccc([O])nc1	CSc1ccc([O-])nc1	63.9
CSCCC[N]C(C)=O	CSCCC[N-]C(C)=O	66.4
[CH2]C(=O)NCCCSC	[CH2-]C(=O)NCCCSC	37.2
CC(C[NH])OC(F)(F)F	CC(C[NH-])OC(F)(F)F	29.9
N=C([O])CCN	N=C([O-])CCN	69.3